# Computed conformers (gas phase, atoms numbered as in the SMILES, hydrogens last, ±0.4 kJ/mol)

## OB(O)[C@@H]1CCC[C@H]1C#C[C@@H](O)Cc1cccnc1

conformer	shape	relative energy (kJ/mol)
1	H20-O1-B2-O3 -2°; O1-B2-O3-H21 173°; O1-B2-C4-C5 55°; C10-C11-O12-H31 36°; C10-C11-C13-C14 62°; hydrogen bond O3-H···N18 1.96 Å	0.0
2	H20-O1-B2-O3 179°; O1-B2-O3-H21 2°; O1-B2-C4-C5 -84°; C10-C11-O12-H31 53°; C10-C11-C13-C14 -63°	16.4
3	H20-O1-B2-O3 -13°; O1-B2-O3-H21 4°; O1-B2-C4-C5 66°; C10-C11-O12-H31 -159°; C10-C11-C13-C14 -62°; hydrogen bond O1-H···N18 2.14 Å	18.0
4	H20-O1-B2-O3 178°; O1-B2-O3-H21 2°; O1-B2-C4-C5 -106°; C10-C11-O12-H31 -45°; C10-C11-C13-C14 63°	21.6
5	H20-O1-B2-O3 -1°; O1-B2-O3-H21 179°; O1-B2-C4-C5 57°; C10-C11-O12-H31 -48°; C10-C11-C13-C14 175°	25.3

## OB(O)[C@@H]1CCC[C@H]1C#C[C@H](O)Cc1cccnc1

conformer	shape	relative energy (kJ/mol)
1	H20-O1-B2-O3 3°; O1-B2-O3-H21 -12°; O1-B2-C4-C5 -118°; C10-C11-O12-H31 39°; C10-C11-C13-C14 -65°; hydrogen bond O3-H···N18 2.15 Å	0.0
2	H20-O1-B2-O3 177°; O1-B2-O3-H21 175°; O1-B2-C4-C5 54°; C10-C11-O12-H31 -38°; C10-C11-C13-C14 59°; hydrogen bond O3-H···N18 1.93 Å	3.2
3	H20-O1-B2-O3 179°; O1-B2-O3-H21 1°; O1-B2-C4-C5 168°; C10-C11-O12-H31 45°; C10-C11-C13-C14 -64°	9.1
4	H20-O1-B2-O3 1°; O1-B2-O3-H21 179°; O1-B2-C4-C5 -18°; C10-C11-O12-H31 -44°; C10-C11-C13-C14 -176°	15.4
5	H20-O1-B2-O3 -179°; O1-B2-O3-H21 -178°; O1-B2-C4-C5 155°; C10-C11-O12-H31 -47°; C10-C11-C13-C14 -60°	16.1